**Tautomeric equilibria (computed, gas phase, 298.15 K, ±0.02 eV)**

| tautomer A | tautomer B | ΔH (A to B) (eV) | ΔG (A to B) (eV) |
| --- | --- | --- | --- |
| NCNc1cccc(S)c1 | NCNC1=CC(=S)CC=C1 | 0.775 | 0.778 |
| NCNc1cccc(S)c1 | NCNC1=CC(=S)C=CC1 | 0.703 | 0.717 |
| NCNc1cccc(S)c1 | NCN=C1C=CCC(S)=C1 | 0.960 | 0.955 |
| NCNc1cccc(S)c1 | NCN=C1C=CC=C(S)C1 | 1.003 | 0.989 |